Tautomeric equilibria, computed (gas phase, 298.15 K, ±1.7 kJ/mol)

tautomer A	tautomer B	ΔH (A to B) (kJ/mol)	ΔG (A to B) (kJ/mol)	B at equilibrium (%)
CC(=CO)CCC(=O)O	CC(C=O)CCC(=O)O	-31	-29	>99
CC(C=O)CC=C(O)O	CC(C=O)CCC(=O)O	-86	-90	>99
CC(=CO)CC=C(O)O	CC(C=O)CCC(=O)O	-132	-133	>99